## Conformers of NC(=O)[C@H]1C[C@@H]2CCN[C@@H]21 (computed, isolated molecules, atoms numbered as in the SMILES, hydrogens last, ±0.4 kJ/mol)

conformer: shape, relative energy (kJ/mol)
- 1: H11-N1-C2-O3 -9°; N1-C2-C4-C5 176°, 0.00
- 2: H11-N1-C2-O3 7°; N1-C2-C4-C5 156°, 4.83
- 3: H11-N1-C2-O3 -169°; N1-C2-C4-C5 165°, 10.02
- 4: H11-N1-C2-O3 172°; N1-C2-C4-C5 -26°, 11.95
- 5: H11-N1-C2-O3 -10°; N1-C2-C4-C5 165°, 17.18